Geometry and vibrations (calculated, gas phase, Å, at the energy minimum)

CC(=O)OCC(=O)c1cccc(CO)c1, C11H12O4:

Frequencies (harmonic, cm-1): 29, 36, 43, 57, 84, 107, 113, 142, 185, 251, 303, 312, 324, 335, 405, 420, 442, 467, 480, 571, 598, 621, 650, 692, 707, 793, 816, 861, 900, 923, 949, 992, 1003, 1010, 1016, 1022, 1044, 1068, 1072, 1116, 1132, 1183, 1204, 1211, 1268, 1289, 1310, 1315, 1347, 1381, 1402, 1412, 1421, 1464, 1471, 1481, 1488, 1512, 1524, 1636, 1654, 1761, 1813, 3028, 3068, 3069, 3090, 3129, 3144, 3173, 3184, 3195, 3197, 3214, 3832
Zero-point energy: 562.0 kJ/mol
Entropy at 298.15 K (vibrations below 60 cm^-1 counted as 60): 516.1 J/(mol K)
Rotational constants (GHz): 1.180, 0.296, 0.252

27
CC(=O)OCC(=O)c1cccc(CO)c1 C11H12O4
C 3.16 1.98 -3.47
C 2.60 1.40 -2.22
O 3.08 0.51 -1.56
O 1.43 2.00 -1.89
C 0.75 1.40 -0.80
C 0.08 0.11 -1.23
O 0.19 -0.29 -2.37
C -0.71 -0.64 -0.21
C -1.30 -1.84 -0.58
C -2.05 -2.56 0.34
C -2.20 -2.07 1.64
C -1.61 -0.87 2.02
C -1.79 -0.33 3.42
O -0.61 0.28 3.93
C -0.86 -0.16 1.09
H 3.22 3.07 -3.38
H 4.14 1.56 -3.66
H 2.48 1.76 -4.30
H 1.43 1.21 0.02
H -0.00 2.12 -0.48
H -1.17 -2.20 -1.59
H -2.51 -3.50 0.06
H -2.77 -2.64 2.37
H -2.54 0.45 3.42
H -2.14 -1.13 4.08
H 0.08 -0.38 3.96
H -0.40 0.77 1.40

CC[C@H]1C[C@H]2CCCO[C@H]2[C@H](S(N)(=O)=O)C1, C11H21NO3S:

Frequencies (harmonic, cm-1): 35, 59, 69, 102, 115, 135, 178, 207, 223, 240, 246, 268, 294, 316, 329, 363, 389, 408, 424, 469, 484, 502, 514, 554, 578, 606, 669, 676, 782, 797, 821, 862, 870, 881, 900, 910, 935, 949, 980, 998, 1016, 1038, 1054, 1062, 1078, 1092, 1103, 1125, 1138, 1145, 1154, 1178, 1184, 1220, 1223, 1235, 1256, 1266, 1286, 1300, 1314, 1319, 1332, 1343, 1358, 1369, 1376, 1383, 1390, 1396, 1401, 1405, 1415, 1416, 1420, 1486, 1491, 1494, 1501, 1509, 1510, 1513, 1515, 1595, 2983, 2988, 3012, 3016, 3021, 3029, 3034, 3036, 3043, 3054, 3062, 3068, 3072, 3082, 3092, 3107, 3108, 3112, 3119, 3533, 3643
Zero-point energy: 853.9 kJ/mol
Entropy at 298.15 K (vibrations below 60 cm^-1 counted as 60): 524.8 J/(mol K)
Rotational constants (GHz): 0.573, 0.417, 0.286

37
CC[C@H]1C[C@H]2CCCO[C@H]2[C@H](S(N)(=O)=O)C1 C11H21NO3S
C 1.36 2.78 -2.35
C 0.56 2.60 -1.06
C -0.39 1.40 -1.12
C 0.37 0.09 -1.37
C -0.29 -1.09 -0.67
C 0.28 -2.45 -1.07
C 1.67 -2.67 -0.48
C 1.64 -2.40 1.01
O 1.18 -1.09 1.27
C -0.16 -0.90 0.84
C -0.53 0.53 1.25
S -1.47 0.55 2.77
N -2.88 -0.20 2.33
O -0.83 -0.31 3.71
O -1.77 1.91 3.07
C -1.24 1.31 0.16
H 2.00 3.67 -2.29
H 2.01 1.93 -2.54
H 0.70 2.91 -3.20
H 1.24 2.47 -0.22
H -0.02 3.50 -0.87
H -1.08 1.57 -1.95
H 0.46 -0.11 -2.44
H 1.39 0.18 -0.99
H -1.36 -1.09 -0.92
H -0.38 -3.24 -0.68
H 0.29 -2.55 -2.15
H 2.01 -3.70 -0.67
H 2.40 -2.01 -0.95
H 2.63 -2.46 1.45
H 0.99 -3.12 1.51
H -0.80 -1.63 1.35
H 0.39 1.04 1.54
H -3.65 0.46 2.34
H -3.05 -0.99 2.93
H -2.19 0.82 -0.06
H -1.48 2.31 0.52